Calculated conformers (gas phase, atoms numbered as in the SMILES, hydrogens last, ±0.004 eV)

**O=C(Oc1cc(F)n[nH]1)c1ccccc1/C=N\O**

conformer,shape,relative energy (eV)
1,O1-C2-O3-C4 -13°; C2-O3-C4-C5 -172°; O1-C2-C10-C11 -35°; C14-C15-C16-N17 133°; C16-N17-O18-H26 -179°; hydrogen bond N9-H···O1 2.08 Å,0.000
2,O1-C2-O3-C4 1°; C2-O3-C4-C5 -179°; O1-C2-C10-C11 -172°; C14-C15-C16-N17 50°; C16-N17-O18-H26 177°; hydrogen bond N9-H···O1 2.07 Å,0.036
3,O1-C2-O3-C4 3°; C2-O3-C4-C5 177°; O1-C2-C10-C11 135°; C14-C15-C16-N17 129°; C16-N17-O18-H26 -179°; hydrogen bond N9-H···O1 2.07 Å,0.040
4,O1-C2-O3-C4 18°; C2-O3-C4-C5 -37°; O1-C2-C10-C11 32°; C14-C15-C16-N17 -131°; C16-N17-O18-H26 178°,0.044

**O=C(Oc1cc(F)no1)[C@@H]1CO1**

conformer,shape,relative energy (eV)
1,O1-C2-O3-C4 -2°; C2-O3-C4-C5 4°; O1-C2-C10-C11 38°,0.000
2,O1-C2-O3-C4 0°; C2-O3-C4-C5 -3°; O1-C2-C10-C11 -142°,0.003
3,O1-C2-O3-C4 2°; C2-O3-C4-C5 -98°; O1-C2-C10-C11 -140°,0.060
4,O1-C2-O3-C4 -4°; C2-O3-C4-C5 103°; O1-C2-C10-C11 -139°,0.084

**O=C(Oc1cc(N/C=N/O)sn1)C1CCCCC1**

conformer,shape,relative energy (eV)
1,O1-C2-O3-C4 0°; C2-O3-C4-C5 34°; C5-C6-N7-C8 -180°; C6-N7-C8-N9 -1°; C8-N9-O10-H22 -179°; C2 on C13 equatorial,0.000
2,O1-C2-O3-C4 0°; C2-O3-C4-C5 -39°; C5-C6-N7-C8 -180°; C6-N7-C8-N9 1°; C8-N9-O10-H22 -179°; C2 on C13 axial,0.006
3,O1-C2-O3-C4 0°; C2-O3-C4-C5 21°; C5-C6-N7-C8 -180°; C6-N7-C8-N9 -1°; C8-N9-O10-H22 -180°; C2 on C13 axial,0.010
4,O1-C2-O3-C4 0°; C2-O3-C4-C5 -48°; C5-C6-N7-C8 -180°; C6-N7-C8-N9 0°; C8-N9-O10-H22 179°; C2 on C13 axial,0.011
5,O1-C2-O3-C4 0°; C2-O3-C4-C5 36°; C5-C6-N7-C8 -180°; C6-N7-C8-N9 179°; C8-N9-O10-H22 179°; C2 on C13 equatorial,0.098